Acidities, computed (gas phase, 298.15 K, machine-learned potential, ±2 kJ/mol)

C=Cc1ccc(S)cc1

ion formed	atom	deprotonation enthalpy (kJ/mol)
C=Cc1ccc([S-])cc1	S	1406.3

CC(=O)CC(=N)OCCc1ccccc1

ion formed	atom	deprotonation enthalpy (kJ/mol)
CC(=O)[CH-]C(=N)OCCc1ccccc1	C	1430.4
[CH2-]C(=O)CC(=N)OCCc1ccccc1	C	1486.4

CC(C)(C)C1COC(O)C1

ion formed	atom	deprotonation enthalpy (kJ/mol)
CC(C)(C)C1COC([O-])C1	O	1528.5

COC(O)(CCC#N)Oc1ccccc1

ion formed	atom	deprotonation enthalpy (kJ/mol)
COC([O-])(CCC#N)Oc1ccccc1	O	1397.6
COC(O)(C[CH-]C#N)Oc1ccccc1	C	1485.4

CC(C)CC(=O)OCC1CC1

ion formed	atom	deprotonation enthalpy (kJ/mol)
CC(C)[CH-]C(=O)OCC1CC1	C	1546.1

CP(C)CC(=O)S

ion formed	atom	deprotonation enthalpy (kJ/mol)
CP(C)CC(=O)[S-]	S	1391.3
CP(C)[CH-]C(=O)S	C	1454.9